## Calculated bonds broken and formed (isolated molecules, 298.15 K, bond dissociation enthalpies in kJ/mol, machine-learned potential, ±2 kJ/mol)

C#CCCN(C=O)CO + C → CC=O + C#CCCNCO: ΔH 79 kJ/mol
  broken: C-N in C#CCCN(C=O)CO 398, C-H in C 438
  formed: C-C in CC=O 353, N-H in C#CCCNCO 404